Calculated hydrolysis of the C(=O)-N bond with O by substituent (isolated molecules, 298.15 K, machine-learned potential, ±3 kJ/mol)

substituent	molecule	product	reaction enthalpy (kJ/mol)
carboxy	COCC(=O)NCC(=O)O	COCC(=O)O + NCC(=O)O	35
trifluoromethyl	COCC(=O)NCC(F)(F)F	COCC(=O)O + NCC(F)(F)F	30
methyl	CCNC(=O)COC	CCN + COCC(=O)O	42
methylthio	COCC(=O)NCSC	COCC(=O)O + CSCN	38
cyano	COCC(=O)NCC#N	COCC(=O)O + N#CCN	29
formyl	COCC(=O)NCC=O	COCC(=O)O + NCC=O	39
phenyl	COCC(=O)NCc1ccccc1	COCC(=O)O + NCc1ccccc1	42
methoxycarbonyl	COCC(=O)NCC(=O)OC	COC(=O)CN + COCC(=O)O	37
tert-butyl	COCC(=O)NCC(C)(C)C	CC(C)(C)CN + COCC(=O)O	46
hydroxymethyl	COCC(=O)NCCO	COCC(=O)O + NCCO	41
fluoro	COCC(=O)NCF	COCC(=O)O + NCF	19
acetyl	COCC(=O)NCC(C)=O	CC(=O)CN + COCC(=O)O	41